# Computed geometry (isolated molecules, Å, at the energy minimum)

45
C12H26BNO2S2Si
H -0.258 1.732 -2.990
H 3.258 -3.970 1.557
S -2.139 -1.026 1.740
C -0.532 -0.200 1.543
H 0.447 -3.797 -2.100
C -2.795 0.409 -1.553
H -3.403 -0.092 -0.801
H -2.961 1.482 -1.462
H -1.539 -2.097 -2.377
N -1.161 2.002 0.515
H -0.528 3.986 0.202
H 0.461 -1.883 2.431
C -0.376 0.750 0.352
H -0.469 0.138 -3.711
H 1.967 -0.258 -0.811
H 0.995 0.496 -2.811
H -0.377 0.397 2.453
B 2.942 -2.077 1.086
Si -0.987 -0.001 -1.336
C -0.080 0.667 -2.838
C -0.881 -1.886 -1.530
H 3.118 0.611 0.178
H -3.306 1.068 1.438
H 2.292 -0.357 2.213
H 1.196 1.595 1.462
C 1.971 -0.851 1.284
C -3.204 0.340 2.237
H -2.810 0.819 3.131
O 2.630 -3.260 1.698
C 1.041 2.552 -0.419
H -4.173 -0.096 2.473
H -1.084 2.268 1.494
H -3.129 0.085 -2.541
O 4.078 -1.887 0.347
H -1.286 -2.395 -0.657
H 4.644 -2.655 0.265
C 1.072 1.275 0.415
H 0.259 -2.022 0.710
C -0.434 3.015 -0.282
H 1.301 2.361 -1.458
H -0.906 3.098 -1.262
S 0.775 -2.511 -1.926
H 1.740 3.294 -0.036
C 2.107 0.201 0.172
C 0.521 -1.320 1.500
SMILES: CS[C@H]1C[C@@H](B(O)O)C[C@H]2CCN[C@@]21[Si](C)(C)CS